## Bonds broken and formed, calculated (isolated molecules, 298.15 K, bond dissociation enthalpies in kcal/mol, ±0.6 kcal/mol)

CCCNC(=O)C(C#N)CNC(C)=O + Br (hydrogen bromide) -> CC(=O)NCBr + CCCNC(=O)CC#N: ΔH 6.7 kcal/mol
  broken: C-C in CCCNC(=O)C(C#N)CNC(C)=O 75.6, Br-H in Br (hydrogen bromide) 87.2
  formed: C-Br in CC(=O)NCBr 64.5, C-H in CCCNC(=O)CC#N 91.6